Computed positions (Å) and forces (kcal/mol/Å, ±0.2), distorted molecules. Atoms in the order of the SMILES, hydrogens last

COC(=O)C[C@@H](S)C#N:

Energy above the relaxed shape: 82.4 kcal/mol

{"atoms": ["C", "O", "C", "O", "C", "C", "S", "C", "N", "H", "H", "H", "H", "H", "H", "H"],
 "positions": [[1.424, 2.671, 0.16], [1.459, 1.393, 0.465], [0.159, 0.662, -0.032], [-0.816, 1.105, -0.371], [0.338, -0.767, 0.454], [-1.214, -1.468, -0.012], [-1.126, -1.608, -1.954], [-1.06, -2.941, 0.385], [-1.004, -4.071, 0.847], [1.183, 2.906, -0.96], [2.352, 2.922, 0.352], [0.566, 3.023, 0.653], [1.099, -1.257, -0.017], [0.524, -0.871, 1.488], [-1.972, -1.059, 0.493], [-1.481, -0.37, -1.917]],
 "forces": [[-95.0, 38.2, -97.4], [-74.4, -156.1, -36.1], [186.6, -67.4, 128.9], [-108.8, 90.4, -60.7], [-112.2, 10.7, -31.6], [173.8, -100.3, -46.4], [-10.9, -11.3, 52.1], [-9.0, -82.4, 56.7], [-3.1, 124.2, -55.4], [15.0, -12.3, 34.5], [94.0, 66.3, 29.6], [-11.8, 47.2, 25.4], [40.5, -31.8, -37.4], [-4.8, 8.8, 28.8], [-70.7, 41.5, 27.0], [-9.2, 34.3, -18.0]]}

O=C(O)/C=C/[C@@H](O)OC(F)(F)F:

Energy above the relaxed shape: 148.0 kcal/mol

{"atoms": ["O", "C", "O", "C", "C", "C", "O", "O", "C", "F", "F", "F", "H", "H", "H", "H", "H"],
 "positions": [[-2.559, 1.17, 1.819], [-2.047, 1.997, 1.172], [-2.196, 3.252, 1.037], [-1.022, 1.393, 0.293], [-0.405, 0.098, 0.313], [0.51, -0.567, -0.691], [1.158, 0.619, -1.386], [1.121, -1.394, 0.284], [1.956, -2.364, -0.229], [2.595, -2.158, -1.412], [1.127, -3.137, -0.446], [2.828, -2.633, 0.53], [-2.727, 3.663, 1.558], [-0.463, 2.169, -0.407], [-1.286, -0.79, 0.886], [-0.077, -1.306, -1.259], [1.855, 0.031, -1.98]],
 "forces": [[-83.0, -23.2, 86.6], [70.7, -87.2, -53.7], [116.8, -19.2, -127.3], [123.0, 2.8, -76.0], [-173.1, 16.7, 22.4], [-46.0, 66.0, 51.7], [55.5, -144.0, -27.6], [88.7, 100.7, -0.3], [10.1, 208.2, -63.8], [1.9, 35.7, -24.3], [-177.3, -294.8, -73.5], [135.4, -55.9, 143.8], [-129.3, 83.5, 126.4], [-25.3, -37.5, 30.8], [74.7, 62.6, -31.3], [9.3, 22.1, -25.6], [-52.0, 63.5, 41.6]]}

CC(C)(C)[C@@H](C#N)CCC#N:

Energy above the relaxed shape: 112.5 kcal/mol

{"atoms": ["C", "C", "C", "C", "C", "C", "N", "C", "C", "C", "N", "H", "H", "H", "H", "H", "H", "H", "H", "H", "H", "H", "H", "H", "H"],
 "positions": [[0.789, -1.333, -1.154], [1.107, -0.148, -0.244], [2.229, -0.63, 0.789], [1.488, 0.99, -1.066], [-0.24, 0.056, 0.578], [-0.106, 1.038, 1.468], [0.138, 1.95, 2.392], [-1.426, 0.531, -0.416], [-2.799, 0.607, 0.38], [-3.131, -0.688, 0.802], [-3.483, -1.811, 1.265], [0.262, -1.027, -2.0], [1.78, -1.618, -1.646], [0.363, -2.282, -0.637], [1.713, -1.482, 1.397], [2.341, 0.117, 1.586], [3.079, -0.894, 0.358], [0.997, 1.243, -1.736], [2.567, 0.82, -1.358], [1.716, 1.872, -0.389], [-0.509, -0.832, 1.04], [-1.246, 1.572, -0.803], [-1.52, -0.175, -1.332], [-3.387, 0.916, -0.423], [-2.662, 1.354, 1.235]],
 "forces": [[60.1, -50.7, 14.6], [-18.2, -70.8, 43.1], [-151.8, 19.7, 66.2], [260.8, -31.2, 269.4], [-9.8, -10.3, -138.7], [66.4, 256.9, 268.1], [-48.9, -168.4, -175.8], [6.8, -12.2, -3.1], [78.2, 36.0, -1.4], [-79.3, -210.7, 98.0], [59.1, 174.6, -75.6], [-35.5, 6.3, -26.1], [-23.8, -1.3, 18.7], [13.5, 41.5, -20.6], [28.9, 22.3, -30.2], [9.7, 3.3, -11.3], [84.3, -28.3, -43.1], [-191.0, 87.4, -254.7], [-27.1, -2.7, -10.0], [-18.2, -13.9, -13.7], [-12.8, -44.5, 17.8], [3.3, -24.2, 10.0], [1.8, 25.0, 40.1], [-43.1, 19.6, -13.5], [-13.4, -23.6, -28.2]]}

C1=C[C@@H]2C[C@@H]2C=C1:

Energy above the relaxed shape: 33.1 kcal/mol

{"atoms": ["C", "C", "C", "C", "C", "C", "C", "H", "H", "H", "H", "H", "H", "H", "H"],
 "positions": [[-1.426, -0.491, 0.642], [-0.766, 0.328, 1.3], [0.577, 0.827, 0.77], [0.734, 1.327, -0.653], [1.178, -0.105, -0.469], [0.308, -1.185, -0.864], [-0.928, -1.345, -0.409], [-2.443, -0.791, 1.065], [-1.037, 0.911, 2.131], [1.342, 1.108, 1.371], [-0.245, 1.458, -1.224], [1.391, 2.047, -0.928], [2.125, -0.238, -0.472], [0.751, -1.926, -1.586], [-1.55, -2.15, -0.788]],
 "forces": [[-142.6, -130.2, -39.8], [146.8, 137.0, 35.2], [-36.6, -47.8, -75.0], [-98.4, -52.4, 0.3], [-147.8, 59.0, 25.1], [30.7, -30.2, -34.2], [-14.4, -0.6, -8.5], [29.3, 10.7, -17.7], [-20.7, 1.2, 26.3], [40.2, 20.8, 50.6], [30.8, -8.1, 20.2], [51.1, 43.3, -5.9], [142.8, -23.0, 0.2], [-13.1, 16.1, 19.2], [1.9, 4.2, 3.9]]}

N[C@@H](c1ccccc1)c1ccc(Cl)cc1:

Energy above the relaxed shape: 9.9 kcal/mol

{"atoms": ["N", "C", "C", "C", "C", "C", "C", "C", "C", "C", "C", "C", "Cl", "C", "C", "H", "H", "H", "H", "H", "H", "H", "H", "H", "H", "H", "H"],
 "positions": [[0.799, -0.121, 2.31], [1.03, 0.019, 0.887], [0.501, -1.224, 0.151], [-0.596, -1.903, 0.603], [-1.079, -3.032, -0.102], [-0.441, -3.464, -1.232], [0.747, -2.794, -1.647], [1.138, -1.702, -1.006], [0.269, 1.22, 0.338], [0.78, 1.984, -0.645], [0.134, 3.121, -1.137], [-1.076, 3.446, -0.584], [-1.925, 4.843, -1.179], [-1.63, 2.676, 0.423], [-0.954, 1.587, 0.891], [1.169, 0.695, 2.785], [1.327, -0.963, 2.652], [2.049, 0.136, 0.593], [-1.136, -1.576, 1.492], [-1.962, -3.546, 0.258], [-0.781, -4.383, -1.735], [1.244, -3.201, -2.55], [2.118, -1.21, -1.333], [1.781, 1.732, -1.067], [0.556, 3.723, -1.936], [-2.594, 2.939, 0.854], [-1.387, 1.025, 1.703]],
 "forces": [[19.8, -25.0, 13.6], [-34.7, -11.4, -23.9], [13.6, 7.9, 5.1], [-26.4, -15.1, 2.9], [-4.9, 13.9, 14.6], [18.9, -14.5, -11.3], [-42.8, -68.9, -47.9], [72.5, 65.0, 18.3], [-7.1, -20.9, 41.7], [49.5, 19.2, -44.8], [7.9, -4.7, -6.3], [-10.1, 13.0, -7.6], [-0.1, -2.1, 2.4], [-21.4, 13.8, 4.8], [-1.6, -12.8, 8.1], [0.5, -2.6, 2.3], [-16.8, 28.8, -8.4], [22.3, 2.3, -1.6], [6.3, -0.6, -4.0], [1.5, 0.9, 0.0], [5.0, 15.6, 3.5], [-2.5, 12.2, 18.2], [-35.6, -11.9, 10.6], [-20.5, 4.2, 7.3], [-0.6, -3.4, 4.9], [5.4, 1.1, -3.7], [1.9, -4.3, 1.1]]}

NC(=O)C(=O)CCC(=O)C=O:

Energy above the relaxed shape: 10.8 kcal/mol

{"atoms": ["N", "C", "O", "C", "O", "C", "C", "C", "O", "C", "O", "H", "H", "H", "H", "H", "H", "H"],
 "positions": [[2.079, -1.666, -2.126], [1.953, -1.377, -0.819], [2.574, -1.889, 0.091], [0.909, -0.284, -0.546], [0.352, 0.267, -1.468], [0.666, 0.039, 0.899], [-0.463, 1.031, 1.069], [-1.785, 0.449, 0.659], [-1.957, -0.625, 0.425], [-2.976, 1.396, 0.584], [-2.899, 2.561, 0.883], [1.516, -1.17, -2.793], [2.733, -2.368, -2.417], [0.469, -0.898, 1.42], [1.602, 0.417, 1.315], [-0.553, 1.35, 2.11], [-0.3, 1.94, 0.491], [-3.908, 0.918, 0.244]],
 "forces": [[0.7, -0.8, -0.6], [-0.3, 0.7, 0.1], [0.2, -0.4, 0.1], [0.6, -0.6, 1.0], [-0.7, 0.3, -0.8], [-0.8, 0.5, -0.3], [5.6, 10.0, 3.4], [34.2, 215.0, 46.5], [-36.7, -239.1, -51.9], [0.3, 13.2, 2.6], [-2.9, 1.6, -0.3], [-0.1, 0.2, 0.1], [-0.3, 0.5, 0.1], [0.3, -0.4, 0.2], [-0.4, -0.3, -0.1], [0.6, 0.3, -0.1], [1.0, 0.2, 0.4], [-1.4, -0.8, -0.4]]}